Bonds broken and formed, calculated (isolated molecules, 298.15 K, bond dissociation enthalpies in kcal/mol, ±0.6 kcal/mol):

O=C(O)c1cccc(F)c1 + OO (hydrogen peroxide) → Oc1cccc(F)c1 + O=C(O)O; broken C-C in O=C(O)c1cccc(F)c1 106.4, O-O in OO (hydrogen peroxide) 50.1; formed C-O in Oc1cccc(F)c1 111.5, C-O in O=C(O)O 111.2; ΔH 156.5 - 222.7 = -66.2 kcal/mol

O=Cc1cccc(C(F)(F)F)c1 + BrBr (bromine) → FC(F)(F)c1cccc(Br)c1 + O=CBr; broken C-C in O=Cc1cccc(C(F)(F)F)c1 98.6, Br-Br in BrBr (bromine) 46.0; formed C-Br in FC(F)(F)c1cccc(Br)c1 81.7, C-Br in O=CBr 67.7; ΔH 144.6 - 149.4 = -4.8 kcal/mol